**Reaction energies (computed, gas phase, 298.15 K, machine-learned potential, ±0.8 kcal/mol)**

reaction: type; ΔH (kcal/mol)
COC(=O)c1c[nH]c(S(C)(=O)=O)n1 + C → COC=O + Cc1c[nH]c(S(C)(=O)=O)n1: exchange of groups with methane; 6.6
COC(=O)c1c[nH]c(S(C)(=O)=O)n1 + ClCl → COC(=O)c1nc(S(C)(=O)=O)[nH]c1Cl + Cl: chlorination of the aromatic ring; -23.6
COC(=O)c1c[nH]c(S(C)(=O)=O)n1 + O[N+](=O)[O-] → COC(=O)c1nc(S(C)(=O)=O)[nH]c1[N+](=O)[O-] + O: nitration of the aromatic ring with nitric acid; -18.4
COC(=O)c1c[nH]c(S(C)(=O)=O)n1 + O → CO + CS(=O)(=O)c1nc(C(=O)O)c[nH]1: hydrolysis of the C(=O)-O bond; 4.4
COC(=O)c1c[nH]c(S)n1 + ClCl → O=C(OCCl)c1c[nH]c(S)n1 + Cl: chlorination of a saturated carbon; -28.3
COC(=O)c1c[nH]c(S)n1 + O[N+](=O)[O-] → COC(=O)c1nc(S)[nH]c1[N+](=O)[O-] + O: nitration of the aromatic ring with nitric acid; -21.3
COC(=O)c1c[nH]c(S)n1 + ClCl → COC(=O)c1nc(S)[nH]c1Cl + Cl: chlorination of the aromatic ring; -24.2
COC(=O)c1c[nH]c(S)n1 + C → COC=O + Cc1c[nH]c(S)n1: exchange of groups with methane; 7.6
COC(=O)c1c[nH]c(SC)n1 + ClCl → COC(=O)c1c[nH]c(SCCl)n1 + Cl: chlorination of a saturated carbon; -25.8
COC(=O)c1c[nH]c(SC)n1 + O[N+](=O)[O-] → COC(=O)c1nc(SC)[nH]c1[N+](=O)[O-] + O: nitration of the aromatic ring with nitric acid; -21.7
COC(=O)c1c[nH]c(SC)n1 + ClCl → CSc1nc(C(=O)OCCl)c[nH]1 + Cl: chlorination of a saturated carbon; -28.4
COC(=O)c1c[nH]c(SC)n1 + OO → COC(=O)c1c[nH]c(S(C)=O)n1 + O: oxidation of the sulfur atom with hydrogen peroxide; -49.6
COC(=O)c1c[nH]c([N+](=O)[O-])n1 + ClCl → O=C(OCCl)c1c[nH]c([N+](=O)[O-])n1 + Cl: chlorination of a saturated carbon; -27.6
COC(=O)c1c[nH]c([N+](=O)[O-])n1 + C → COC=O + Cc1c[nH]c([N+](=O)[O-])n1: exchange of groups with methane; 6.0
COC(=O)c1c[nH]c([N+](=O)[O-])n1 + O → CO + O=C(O)c1c[nH]c([N+](=O)[O-])n1: hydrolysis of the C(=O)-O bond; 4.5
COC(=O)c1c[nH]c([N+](=O)[O-])n1 + ClCl → COC(=O)c1nc([N+](=O)[O-])[nH]c1Cl + Cl: chlorination of the aromatic ring; -23.5
COC(=O)c1nc(Br)c[nH]1 + C → COC=O + Cc1nc(Br)c[nH]1: exchange of groups with methane; 6.9
COC(=O)c1nc(Br)c[nH]1 + ClCl → O=C(OCCl)c1nc(Br)c[nH]1 + Cl: chlorination of a saturated carbon; -27.4
COC(=O)c1nc(Br)c[nH]1 + Cl → COC(=O)c1nc(Cl)c[nH]1 + Br: exchange of bromine for chlorine; 0.9
COC(=O)c1nc(Br)c[nH]1 + O[N+](=O)[O-] → COC(=O)c1nc(Br)c([N+](=O)[O-])[nH]1 + O: nitration of the aromatic ring with nitric acid; -23.3
COC(=O)c1nc(C#N)c[nH]1 + O[N+](=O)[O-] → COC(=O)c1nc(C#N)c([N+](=O)[O-])[nH]1 + O: nitration of the aromatic ring with nitric acid; -20.9
COC(=O)c1nc(C#N)c[nH]1 + C → COC=O + Cc1nc(C#N)c[nH]1: exchange of groups with methane; 5.8
COC(=O)c1nc(C#N)c[nH]1 + ClCl → COC(=O)c1nc(C#N)c(Cl)[nH]1 + Cl: chlorination of the aromatic ring; -24.4
COC(=O)c1nc(C#N)c[nH]1 + ClCl → N#Cc1c[nH]c(C(=O)OCCl)n1 + Cl: chlorination of a saturated carbon; -27.0
COC(=O)c1nc(C(C)(C)C)c[nH]1 + O[N+](=O)[O-] → COC(=O)c1nc(C(C)(C)C)c([N+](=O)[O-])[nH]1 + O: nitration of the aromatic ring with nitric acid; -24.6
COC(=O)c1nc(C(C)(C)C)c[nH]1 + ClCl → CC(C)(C)c1c[nH]c(C(=O)OCCl)n1 + Cl: chlorination of a saturated carbon; -27.8
COC(=O)c1nc(C(C)(C)C)c[nH]1 + ClCl → COC(=O)c1nc(C(C)(C)C)c(Cl)[nH]1 + Cl: chlorination of the aromatic ring; -24.6
COC(=O)c1nc(C(C)(C)C)c[nH]1 + O → CC(C)(C)c1c[nH]c(C(=O)O)n1 + CO: hydrolysis of the C(=O)-O bond; 2.9
COC(=O)c1nc(C(C)=O)c[nH]1 + C#N → COC(=O)c1nc(C(C)(O)C#N)c[nH]1: addition of hydrogen cyanide to the carbonyl group; -7.3
COC(=O)c1nc(C(C)=O)c[nH]1 + [H][H] → COC(=O)c1nc(C(C)O)c[nH]1: hydrogenation of the C=O bond; -11.9
COC(=O)c1nc(C(C)=O)c[nH]1 + ClCl → COC(=O)c1nc(C(=O)CCl)c[nH]1 + Cl: chlorination of a saturated carbon; -24.3
COC(=O)c1nc(C(C)=O)c[nH]1 + ClCl → CC(=O)c1c[nH]c(C(=O)OCCl)n1 + Cl: chlorination of a saturated carbon; -27.4
COC(=O)c1nc(C(C)C)c[nH]1 + ClCl → COC(=O)c1nc(C(C)C)c(Cl)[nH]1 + Cl: chlorination of the aromatic ring; -26.4
COC(=O)c1nc(C(C)C)c[nH]1 + ClCl → COC(=O)c1nc(C(C)(C)Cl)c[nH]1 + Cl: chlorination of a saturated carbon; -32.8
COC(=O)c1nc(C(C)C)c[nH]1 + C → CCC + COC(=O)c1nc(C)c[nH]1: exchange of groups with methane; 4.3
COC(=O)c1nc(C(C)C)c[nH]1 + O[N+](=O)[O-] → COC(=O)c1nc(C(C)C)c([N+](=O)[O-])[nH]1 + O: nitration of the aromatic ring with nitric acid; -27.2
COC(=O)c1nc(C2CC2)c[nH]1 + ClCl → O=C(OCCl)c1nc(C2CC2)c[nH]1 + Cl: chlorination of a saturated carbon; -29.6
COC(=O)c1nc(C2CC2)c[nH]1 + ClCl → COC(=O)c1nc(C2CC2Cl)c[nH]1 + Cl: chlorination of a saturated carbon; -30.4
COC(=O)c1nc(C2CC2)c[nH]1 + ClCl → COC(=O)c1nc(C2CC2)c(Cl)[nH]1 + Cl: chlorination of the aromatic ring; -28.0
COC(=O)c1nc(C2CC2)c[nH]1 + O[N+](=O)[O-] → COC(=O)c1nc(C2CC2)c([N+](=O)[O-])[nH]1 + O: nitration of the aromatic ring with nitric acid; -29.6
COC(=O)c1nc(Cc2ccccc2)c[nH]1 + C → COC=O + Cc1nc(Cc2ccccc2)c[nH]1: exchange of groups with methane; 7.7
COC(=O)c1nc(Cc2ccccc2)c[nH]1 + O[N+](=O)[O-] → COC(=O)c1nc(Cc2ccc([N+](=O)[O-])cc2)c[nH]1 + O: nitration of the aromatic ring with nitric acid; -30.8
COC(=O)c1nc(Cc2ccccc2)c[nH]1 + ClCl → COC(=O)c1nc(Cc2ccc(Cl)cc2)c[nH]1 + Cl: chlorination of the aromatic ring; -29.0
COC(=O)c1nc(Cc2ccccc2)c[nH]1 + ClCl → COC(=O)c1nc(Cc2cccc(Cl)c2)c[nH]1 + Cl: chlorination of the aromatic ring; -29.5
COC(=O)c1nc(N(C)C)c[nH]1 + O[N+](=O)[O-] → COC(=O)c1nc(N(C)C)c([N+](=O)[O-])[nH]1 + O: nitration of the aromatic ring with nitric acid; -27.0
COC(=O)c1nc(N(C)C)c[nH]1 + ClCl → COC(=O)c1nc(N(C)CCl)c[nH]1 + Cl: chlorination of a saturated carbon; -33.7
COC(=O)c1nc(N(C)C)c[nH]1 + ClCl → COC(=O)c1nc(N(C)C)c(Cl)[nH]1 + Cl: chlorination of the aromatic ring; -24.2
COC(=O)c1nc(N(C)C)c[nH]1 + C → COC=O + Cc1nc(N(C)C)c[nH]1: exchange of groups with methane; 8.2